## Reaction enthalpies from bond strengths (computed, isolated molecules, 298.15 K, bond dissociation enthalpies in kJ/mol, ±1.9 kJ/mol)

CC(C)C1COC(S)C1 + [H][H] → CCC + SC1CCCO1: ΔH -26.6 kJ/mol
  broken: C-C in CC(C)C1COC(S)C1 360.0, H-H in [H][H] 435.4
  formed: C-H in CCC 411.8, C-H in SC1CCCO1 410.2

C=CC1CC1 + C → CC=CC1CC1 + [H][H]: ΔH 43.1 kJ/mol
  broken: C-H in C=CC1CC1 461.5, C-H in C 438.0
  formed: C-C in CC=CC1CC1 421.0, H-H in [H][H] 435.4